**Enthalpies of isomers of C5H12N2OSi, calculated (isolated molecules, 298.15 K, ±0.018 eV)**

| isomer | relative enthalpy (eV) |
| --- | --- |
| CN(C)[SiH2]OCCC#N | 0.000 |
| O=C(N[SiH3])NC1CCC1 | 0.529 |
| CN(C)CO[SiH2]CC#N | 0.605 |
| CN(C)/C=N/C(=O)C[SiH3] | 1.327 |
| C/N=C(\[SiH3])CNC(C)=O | 1.456 |
| C=C[C@@H](N)C(=O)NC[SiH3] | 1.582 |